Conformers (calculated, isolated molecules, atoms numbered as in the SMILES, hydrogens last, from a machine-learned potential, ±0.4 kJ/mol)

OCc1ccc(Br)cc1F

conformer: shape, energy above the lowest (kJ/mol)
- 1: H11-O1-C2-C3 -177°; O1-C2-C3-C4 1°, 0.0
- 2: H11-O1-C2-C3 -70°; O1-C2-C3-C4 -16°, 0.1

CC/C=C/C=C/C=C\C1CCC1

- 1: C1-C2-C3-C4 119°; C3-C4-C5-C6 -179°; C5-C6-C7-C8 -179°; C7-C8-C9-C10 128°, 0.0
- 2: C1-C2-C3-C4 2°; C3-C4-C5-C6 -179°; C5-C6-C7-C8 -179°; C7-C8-C9-C10 -131°, 0.7
- 3: C1-C2-C3-C4 -118°; C3-C4-C5-C6 -179°; C5-C6-C7-C8 -180°; C7-C8-C9-C10 -178°, 7.5
- 4: C1-C2-C3-C4 -117°; C3-C4-C5-C6 -179°; C5-C6-C7-C8 38°; C7-C8-C9-C10 147°, 11.6
- 5: C1-C2-C3-C4 121°; C3-C4-C5-C6 -25°; C5-C6-C7-C8 -179°; C7-C8-C9-C10 131°, 13.2

CC/C=C/C=C\C=C/C1CCC1

- 1: C1-C2-C3-C4 -118°; C3-C4-C5-C6 180°; C5-C6-C7-C8 180°; C7-C8-C9-C10 128°, 0.0
- 2: C1-C2-C3-C4 0°; C3-C4-C5-C6 -180°; C5-C6-C7-C8 180°; C7-C8-C9-C10 -129°, 0.3
- 3: C1-C2-C3-C4 118°; C3-C4-C5-C6 -180°; C5-C6-C7-C8 -179°; C7-C8-C9-C10 -178°, 7.3
- 4: C1-C2-C3-C4 -118°; C3-C4-C5-C6 -180°; C5-C6-C7-C8 -179°; C7-C8-C9-C10 -178°, 7.3

CC/C=C/C=C\C=C\C1CCC1

- 1: C1-C2-C3-C4 117°; C3-C4-C5-C6 178°; C5-C6-C7-C8 -180°; C7-C8-C9-C10 -128°, 0.0
- 2: C1-C2-C3-C4 -2°; C3-C4-C5-C6 179°; C5-C6-C7-C8 -180°; C7-C8-C9-C10 -129°, 0.3
- 3: C1-C2-C3-C4 120°; C3-C4-C5-C6 -179°; C5-C6-C7-C8 179°; C7-C8-C9-C10 131°, 4.5
- 4: C1-C2-C3-C4 -117°; C3-C4-C5-C6 -178°; C5-C6-C7-C8 180°; C7-C8-C9-C10 -132°, 4.5
- 5: C1-C2-C3-C4 117°; C3-C4-C5-C6 179°; C5-C6-C7-C8 -178°; C7-C8-C9-C10 -5°, 6.3